**Calculated conformers (isolated molecules, atoms numbered as in the SMILES, hydrogens last, ±0.004 eV)**

**CC(C)(C)[C@H]1CCCO[C@H](OC(=O)c2ccc3ccncc3c2)C1**

conformer: shape | ΔE (eV)
1: C1-C2-C5-C6 -54°; O9-C10-O11-C12 78°; C10-O11-C12-O13 6°; O11-C12-C14-C15 -174° | 0.000
2: C1-C2-C5-C6 48°; O9-C10-O11-C12 152°; C10-O11-C12-O13 0°; O11-C12-C14-C15 178° | 0.021
3: C1-C2-C5-C6 -54°; O9-C10-O11-C12 156°; C10-O11-C12-O13 2°; O11-C12-C14-C15 -176° | 0.070
4: C1-C2-C5-C6 -67°; O9-C10-O11-C12 156°; C10-O11-C12-O13 0°; O11-C12-C14-C15 -2° | 0.077
5: C1-C2-C5-C6 54°; O9-C10-O11-C12 158°; C10-O11-C12-O13 0°; O11-C12-C14-C15 4° | 0.077

**CC(C)(C)[C@H]1CCCO[C@@H](OC(=O)c2ccc3ccncc3c2)C1**

1: C1-C2-C5-C6 53°; O9-C10-O11-C12 -152°; C10-O11-C12-O13 -3°; O11-C12-C14-C15 177° | 0.000
2: C1-C2-C5-C6 54°; O9-C10-O11-C12 -81°; C10-O11-C12-O13 -5°; O11-C12-C14-C15 179° | 0.008
3: C1-C2-C5-C6 53°; O9-C10-O11-C12 -152°; C10-O11-C12-O13 -2°; O11-C12-C14-C15 -2° | 0.010
4: C1-C2-C5-C6 54°; O9-C10-O11-C12 -81°; C10-O11-C12-O13 -4°; O11-C12-C14-C15 0° | 0.022